Calculated isomers of C11H21NO (isolated molecules, 298.15 K, machine-learned potential, ±0.01 eV):

isomer	relative enthalpy (eV)
CC(C)[C@@H]1CCC(=O)[C@H](N(C)C)C1	0.052
CC(C)[C@@H]1CCC(=O)[C@@H](N(C)C)C1	0.000